**Calculated bond strengths (isolated molecules, 298.15 K, ±1.9 kJ/mol)**

**N#Cc1cnncn1**

bond	radicals formed	bond dissociation enthalpy (kJ/mol)
C-C	[C]#N + [c]1cnncn1	502.6
C-H	N#Cc1cnn[c]n1 + hydrogen atom, [H]	466.1
C-H	N#Cc1[c]nncn1 + hydrogen atom, [H]	462.4

**N#Cc1cnnnc1**

bond	radicals formed	bond dissociation enthalpy (kJ/mol)
C-C	[C]#N + [c]1cnnnc1	530.4
C-H	N#Cc1[c]nnnc1 + hydrogen atom, [H]	455.8

**N#Cc1conc1N**

bond	radicals formed	bond dissociation enthalpy (kJ/mol)
C-C	[C]#N + Nc1[c]con1	590.4
C-H	N#Cc1[c]onc1N + hydrogen atom, [H]	498.5
C-N	N#Cc1[c]noc1 + amino radical, [NH2]	475.7
N-H	N#Cc1conc1[NH] + hydrogen atom, [H]	410.0

**N#Cc1csnn1**

bond	radicals formed	bond dissociation enthalpy (kJ/mol)
C-C	[C]#N + [c]1csnn1	555.9
C-H	N#Cc1[c]snn1 + hydrogen atom, [H]	502.8

**N#Cc1n[nH]cc1N**

bond	radicals formed	bond dissociation enthalpy (kJ/mol)
C-C	[C]#N + Nc1[c]n[nH]c1	582.9
C-H	N#Cc1n[nH][c]c1N + hydrogen atom, [H]	489.6
C-N	N#Cc1[c]c[nH]n1 + amino radical, [NH2]	459.8
N-H	N#CC1=N[N]C=C1N + hydrogen atom, [H]	391.0
N-H	N#Cc1n[nH]cc1[NH] + hydrogen atom, [H]	375.9

**N#Cc1nc(Cl)cnc1C(=O)O**

bond	radicals formed	bond dissociation enthalpy (kJ/mol)
C-C	[C]#N + O=C(O)c1[c]nc(Cl)cn1	510.9
O-H	N#Cc1nc(Cl)cnc1C([O])=O + hydrogen atom, [H]	466.7
C-H	N#Cc1nc(Cl)[c]nc1C(=O)O + hydrogen atom, [H]	463.3
C-O	N#Cc1nc(Cl)cnc1[C]=O + hydroxyl radical, [OH]	460.6
C-C	N#Cc1[c]ncc(Cl)n1 + O=[C]O	408.7
C-Cl	N#Cc1n[c]cnc1C(=O)O + chlorine atom, [Cl]	385.9

**N#Cc1nc(F)no1**

bond	radicals formed	bond dissociation enthalpy (kJ/mol)
C-F	N#Cc1n[c]no1 + fluorine atom, [F]	544.3
C-C	[C]#N + Fc1n[c]on1	543.2